Calculated isomers (isolated molecules, 298.15 K)

**C5H6BrNO (±0.18 kcal/mol)**

isomer            enthalpy above the lowest of these (kcal/mol)
C=CCC(=O)/N=C/Br  2.0
C=CCC(=O)/N=C\Br  0.0

**C13H12N6 (±0.3 kcal/mol)**

isomer                           enthalpy above the lowest of these (kcal/mol)
C#CCN(C)c1nccc(/C=C\c2cnnnc2)n1  2.9
C#CCN(C)c1nccc(/C=C/c2cnnnc2)n1  0.0

**C10H16BN5O4 (±0.3 kcal/mol)**

isomer                                     enthalpy above the lowest of these (kcal/mol)
NC(=O)[C@@H](Oc1nccnn1)[C@H]1CCCCN1B(O)O   3.0
NC(=O)[C@@H](Oc1nccnn1)[C@@H]1CCCCN1B(O)O  0.0

**C8H13NO3 (±0.2 kcal/mol)**

isomer                            enthalpy above the lowest of these (kcal/mol)
CC(=O)N[C@@H]1CC[C@@H](C(=O)O)C1  2.7
CC(=O)N[C@@H]1CC[C@H](C(=O)O)C1   0.0

**C9H15F2N (±0.2 kcal/mol)**

isomer                             enthalpy above the lowest of these (kcal/mol)
FC(F)[C@@H]1CC[C@H]2CNCC[C@@H]21   1.6
FC(F)[C@@H]1CC[C@@H]2CNCC[C@@H]21  0.3
FC(F)[C@@H]1CC[C@H]2CNCC[C@H]21    0.2
FC(F)[C@@H]1CC[C@@H]2CNCC[C@H]21   0.0

**C11H16O2 (±0.2 kcal/mol)**

isomer                       enthalpy above the lowest of these (kcal/mol)
C=C[C@@H](OC/C=C\C=O)C1CCC1  2.5
C=C[C@@H](OC/C=C/C=O)C1CCC1  0.0

**C15H24N2O2 (±0.8 kcal/mol)**

isomer                                                   enthalpy above the lowest of these (kcal/mol)
CNc1cc(CCO)cc(CO[C@@H]2CCCCN2)c1                         25.3
C[C@@H](CC#N)[C@@H]1CCC[C@@H]2C[C@H](CC(N)=O)O[C@@H]2C1  0.0
OCC[C@@H]1NCCCCC[C@@H]1OCc1ccncc1                        37.8
CCc1oc2c(c1O[C@@H]1CC[C@H]1NC)CCCCN2                     57.4
COC(=O)[C@@]12CCN[C@@H]1CC[C@H]2/C=C/[C@@H]1CCCN1        28.4
c1onnc1CO[C@@H]1CCC[C@@H]2CCCC[C@H]2CC1                  61.6
N[C@@H]1COC[C@H]2CCN[C@]21OC#CC1CCCCC1                   65.1
CC(C)[C@@]1(C#CCN)CCC[C@@H](C(=O)CC(N)=O)C1              29.2

**C8H11NO5 (±0.2 kcal/mol)**

isomer                      enthalpy above the lowest of these (kcal/mol)
CC(=O)NCOC(=O)/C=C/OC(C)=O  0.0
CC(=O)NCOC(=O)/C=C\OC(C)=O  2.3